Calculated bond strengths (isolated molecules, 298.15 K, some bonds left out, ±0.02 eV):

**CC(C)(C)C1CCC(S)CC1**

bond	radicals formed	bond dissociation enthalpy (eV)
C-H	[CH2]C(C)(C)C1CCC(S)CC1 + [H]	4.405
C-H	CC(C)(C)C1C[CH]C(S)CC1 + [H]	4.274
C-H	CC(C)(C)C1[CH]CC(S)CC1 + [H]	4.262
C-H	CC(C)(C)[C]1CCC(S)CC1 + [H]	4.227
C-H	CC(C)(C)C1CC[C](S)CC1 + [H]	4.047
S-H	CC(C)(C)C1CCC([S])CC1 + [H]	3.806
C-C	[CH3] + C[C](C)C1CCC(S)CC1	3.710
C-C	C[C](C)C + SC1CC[CH]CC1	3.613
C-S	CC(C)(C)C1CC[CH]CC1 + [SH]	3.264

**CC(C)C1CCC(Br)CC1**

bond	radicals formed	bond dissociation enthalpy (eV)
C-H	[CH2]C(C)C1CCC(Br)CC1 + [H]	4.395
C-H	CC(C)C1[CH]CC(Br)CC1 + [H]	4.276
C-H	CC(C)C1CC[C](Br)CC1 + [H]	4.237
C-H	CC(C)[C]1CCC(Br)CC1 + [H]	4.210
C-H	C[C](C)C1CCC(Br)CC1 + [H]	4.184
C-C	[CH3] + C[CH]C1CCC(Br)CC1	3.776
C-C	C[CH]C + BrC1CC[CH]CC1	3.722
C-Br	CC(C)C1CC[CH]CC1 + [Br]	3.147

**CC(C)C1CCC(Cl)CC1**

bond	radicals formed	bond dissociation enthalpy (eV)
C-H	[CH2]C(C)C1CCC(Cl)CC1 + [H]	4.402
C-H	CC(C)C1[CH]CC(Cl)CC1 + [H]	4.277
C-H	CC(C)C1C[CH]C(Cl)CC1 + [H]	4.254
C-H	CC(C)[C]1CCC(Cl)CC1 + [H]	4.214
C-H	CC(C)C1CC[C](Cl)CC1 + [H]	4.194
C-H	C[C](C)C1CCC(Cl)CC1 + [H]	4.184
C-C	[CH3] + C[CH]C1CCC(Cl)CC1	3.774
C-Cl	CC(C)C1CC[CH]CC1 + [Cl]	3.752
C-C	C[CH]C + ClC1CC[CH]CC1	3.720

**CC(C)C1CCC(S)CC1**

bond	radicals formed	bond dissociation enthalpy (eV)
C-H	[CH2]C(C)C1CCC(S)CC1 + [H]	4.392
C-H	CC(C)C1[CH]CC(S)CC1 + [H]	4.272
C-H	CC(C)C1C[CH]C(S)CC1 + [H]	4.272
C-H	CC(C)[C]1CCC(S)CC1 + [H]	4.207
C-H	C[C](C)C1CCC(S)CC1 + [H]	4.179
C-H	CC(C)C1CC[C](S)CC1 + [H]	4.048
S-H	CC(C)C1CCC([S])CC1 + [H]	3.804
C-C	[CH3] + C[CH]C1CCC(S)CC1	3.772
C-C	C[CH]C + SC1CC[CH]CC1	3.713
C-S	CC(C)C1CC[CH]CC1 + [SH]	3.263

**CC1CCC(Br)CC1**

bond	radicals formed	bond dissociation enthalpy (eV)
C-H	[CH2]C1CCC(Br)CC1 + [H]	4.418
C-H	CC1[CH]CC(Br)CC1 + [H]	4.307
C-H	CC1CC[C](Br)CC1 + [H]	4.233
C-H	C[C]1CCC(Br)CC1 + [H]	4.225
C-H	CC1C[CH]C(Br)CC1 + [H]	4.167
C-C	[CH3] + BrC1CC[CH]CC1	3.885
C-Br	CC1CC[CH]CC1 + [Br]	3.139